## Computed geometry and vibrations of CC(=O)CC(=N)CC=O, C6H9NO2 (isolated molecules, Å, at the energy minimum)

18
C6H9NO2
O -1.5300 -1.4442 -0.1786
H 1.0500 1.3851 -1.1553
H 2.6582 -0.0801 -1.5727
H -1.8780 2.5585 0.9983
N 2.3940 -0.8410 -0.9479
H -0.9762 -2.8622 1.1244
C -1.5326 2.0267 0.1177
C 0.7570 -1.6276 0.5735
C 0.4154 0.6018 -0.7308
C 1.2611 -0.6075 -0.4132
H -0.3183 0.3313 -1.4904
H -2.3123 1.3525 -0.2395
O 0.0659 1.0458 1.5877
H 1.3658 -2.5279 0.4869
H 0.9035 -1.2417 1.5877
C -0.6929 -2.0048 0.4899
C -0.3182 1.2077 0.4499
H -1.3124 2.7277 -0.6876

Harmonic vibrations (cm^-1): 53, 61, 66, 114, 152, 202, 234, 307, 369, 440, 455, 500, 608, 703, 720, 803, 851, 880, 940, 957, 1001, 1050, 1057, 1139, 1197, 1230, 1238, 1347, 1363, 1393, 1401, 1422, 1432, 1440, 1475, 1486, 1692, 1771, 1779, 2942, 3035, 3037, 3043, 3099, 3101, 3115, 3165, 3442
Zero-point energy: 90.5 kcal/mol
Entropy at 298.15 K (vibrations below 60 cm^-1 counted as 60): 416.2 J/(mol K)
Rotational constants (GHz): 2.066, 1.427, 1.089